**Electron affinities of radicals, calculated (isolated molecules, 298.15 K, machine-learned potential, ±2 kJ/mol)**

| radical | anion | electron affinity (kJ/mol) |
| --- | --- | --- |
| CCNC(=O)O[CH]C=O | CCNC(=O)O[CH-]C=O | 177 |
| CC[N]C(=O)OCC=O | CC[N-]C(=O)OCC=O | 292 |